Conformers, computed (gas phase, atoms numbered as in the SMILES, hydrogens last, machine-learned potential, ±0.1 kcal/mol)

**CC/C=C\N(C)CF**

| conformer | shape | energy above the lowest (kcal/mol) |
| --- | --- | --- |
| 1 | C1-C2-C3-C4 -147°; C3-C4-N5-C6 147°; C4-N5-C7-F8 83° | 0.00 |
| 2 | C1-C2-C3-C4 -99°; C3-C4-N5-C6 -6°; C4-N5-C7-F8 80° | 0.31 |
| 3 | C1-C2-C3-C4 -102°; C3-C4-N5-C6 8°; C4-N5-C7-F8 -78° | 0.68 |
| 4 | C1-C2-C3-C4 143°; C3-C4-N5-C6 -158°; C4-N5-C7-F8 -98° | 1.63 |

**CC/C=C\N(C)CS**

| conformer | shape | energy above the lowest (kcal/mol) |
| --- | --- | --- |
| 1 | C1-C2-C3-C4 -143°; C3-C4-N5-C6 165°; C4-N5-C7-S8 -66°; N5-C7-S8-H21 71° | 0.00 |
| 2 | C1-C2-C3-C4 -157°; C3-C4-N5-C6 179°; C4-N5-C7-S8 -63°; N5-C7-S8-H21 67° | 0.20 |
| 3 | C1-C2-C3-C4 -139°; C3-C4-N5-C6 161°; C4-N5-C7-S8 -67°; N5-C7-S8-H21 -81° | 0.65 |
| 4 | C1-C2-C3-C4 -143°; C3-C4-N5-C6 1°; C4-N5-C7-S8 -78°; N5-C7-S8-H21 64° | 0.79 |
| 5 | C1-C2-C3-C4 -103°; C3-C4-N5-C6 1°; C4-N5-C7-S8 -77°; N5-C7-S8-H21 64° | 0.93 |

**CC/C=C\N(C)CSC**

| conformer | shape | energy above the lowest (kcal/mol) |
| --- | --- | --- |
| 1 | C1-C2-C3-C4 -99°; C3-C4-N5-C6 -2°; C4-N5-C7-S8 88°; N5-C7-S8-C9 -71° | 0.00 |
| 2 | C1-C2-C3-C4 -146°; C3-C4-N5-C6 -1°; C4-N5-C7-S8 -89°; N5-C7-S8-C9 71° | 0.25 |
| 3 | C1-C2-C3-C4 -89°; C3-C4-N5-C6 -2°; C4-N5-C7-S8 -86°; N5-C7-S8-C9 74° | 0.47 |
| 4 | C1-C2-C3-C4 140°; C3-C4-N5-C6 -163°; C4-N5-C7-S8 -164°; N5-C7-S8-C9 63° | 0.60 |
| 5 | C1-C2-C3-C4 112°; C3-C4-N5-C6 160°; C4-N5-C7-S8 -84°; N5-C7-S8-C9 68° | 0.73 |

**CCCN(C)/C=C/B(O)O**

| conformer | shape | energy above the lowest (kcal/mol) |
| --- | --- | --- |
| 1 | C1-C2-C3-N4 61°; C2-C3-N4-C5 65°; C3-N4-C6-C7 165°; C6-C7-B8-O9 1°; C7-B8-O9-H23 180° | 0.00 |
| 2 | C1-C2-C3-N4 180°; C2-C3-N4-C5 -72°; C3-N4-C6-C7 -161°; C6-C7-B8-O9 0°; C7-B8-O9-H23 -180° | 0.36 |
| 3 | C1-C2-C3-N4 -60°; C2-C3-N4-C5 -64°; C3-N4-C6-C7 -162°; C6-C7-B8-O9 12°; C7-B8-O9-H23 7° | 3.39 |

**CCCN(C)/C=C/C(F)(F)F**

| conformer | shape | energy above the lowest (kcal/mol) |
| --- | --- | --- |
| 1 | C1-C2-C3-N4 -61°; C2-C3-N4-C5 -64°; C3-N4-C6-C7 -162°; C6-C7-C8-F9 -126° | 0.00 |
| 2 | C1-C2-C3-N4 -180°; C2-C3-N4-C5 -70°; C3-N4-C6-C7 -158°; C6-C7-C8-F9 -125° | 0.26 |
| 3 | C1-C2-C3-N4 178°; C2-C3-N4-C5 79°; C3-N4-C6-C7 -7°; C6-C7-C8-F9 -3° | 0.99 |
| 4 | C1-C2-C3-N4 61°; C2-C3-N4-C5 -90°; C3-N4-C6-C7 -168°; C6-C7-C8-F9 -126° | 1.03 |

**CCCN(C)/C=C\C(F)(F)F**

| conformer | shape | energy above the lowest (kcal/mol) |
| --- | --- | --- |
| 1 | C1-C2-C3-N4 -59°; C2-C3-N4-C5 -67°; C3-N4-C6-C7 -164°; C6-C7-C8-F9 46° | 0.00 |
| 2 | C1-C2-C3-N4 180°; C2-C3-N4-C5 -74°; C3-N4-C6-C7 -163°; C6-C7-C8-F9 168° | 0.50 |
| 3 | C1-C2-C3-N4 -63°; C2-C3-N4-C5 -77°; C3-N4-C6-C7 178°; C6-C7-C8-F9 -172° | 0.88 |
| 4 | C1-C2-C3-N4 175°; C2-C3-N4-C5 73°; C3-N4-C6-C7 -10°; C6-C7-C8-F9 178° | 1.02 |
| 5 | C1-C2-C3-N4 59°; C2-C3-N4-C5 -96°; C3-N4-C6-C7 -165°; C6-C7-C8-F9 43° | 1.05 |